Relaxed molecules: computed positions (Å); atoms in no particular order

atom,x (Å),y (Å),z (Å)
H1,-1.265,1.577,0.657
C2,0.809,-1.084,-2.660
O3,1.320,1.634,0.944
C4,-2.210,-0.917,2.432
H5,2.571,0.722,2.239
H6,3.313,1.134,0.675
H7,-2.013,-1.703,-0.920
H8,-0.263,-0.176,2.183
H9,1.427,-1.463,-3.464
C10,-1.272,-0.220,1.792
H11,0.327,2.612,-0.500
C12,-0.691,-0.043,-0.623
H13,-2.568,0.462,0.251
H14,1.951,2.081,-0.980
N15,1.234,0.035,-2.071
C16,-0.350,-1.748,-2.283
C17,1.047,1.797,-0.436
C18,-1.104,-1.215,-1.250
C19,2.409,0.761,1.165
H20,2.201,-0.246,0.793
C21,0.500,0.543,-1.074
H22,-0.648,-2.657,-2.785
H23,-3.224,-0.969,2.056
C24,-1.510,0.526,0.511
H25,-1.991,-1.446,3.347

Bonds of each atom but hydrogen, with their lengths:
C2: H9 1.083, N15 1.334, C16 1.388
O3: C17 1.416, C19 1.413
C4: C10 1.332, H23 1.083, H25 1.079
C10: C4 1.332, H8 1.083, C24 1.501
C12: C18 1.392, C21 1.402, C24 1.510
N15: C2 1.334, C21 1.338
C16: C2 1.388, C18 1.386, H22 1.080
C17: O3 1.416, H11 1.089, H14 1.093, C21 1.510
C18: H7 1.083, C12 1.392, C16 1.386
C19: O3 1.413, H5 1.087, H6 1.094, H20 1.093
C21: C12 1.402, N15 1.338, C17 1.510
C24: H1 1.089, C10 1.501, C12 1.510, H13 1.091

Double bond: C4=C10
Aromatic bonds: C2:N15, C2:C16, C12:C18, C12:C21, N15:C21, C16:C18

SMILES: C=CCc1cccnc1COC

Atoms in the order of the SMILES: C4, C10, C24, C12, C18, C16, C2, N15, C21, C17, O3, C19

---

atom,x (Å),y (Å),z (Å)
C1,1.402,0.578,2.246
H2,1.827,1.561,2.059
O3,-1.491,0.217,-3.535
C4,0.701,0.906,-2.359
C5,0.013,0.739,-1.039
H6,0.492,-1.835,1.238
O7,0.523,0.115,-4.746
H8,2.188,-0.169,2.143
H9,1.701,0.481,-2.328
O10,-1.188,0.844,-0.880
O11,0.860,0.470,-0.044
H12,-2.050,-0.338,3.384
C13,0.277,0.296,1.277
H14,-0.074,-0.164,-5.442
Si15,-1.142,-1.452,3.041
H16,0.827,1.984,-2.506
H17,-1.919,-2.701,2.937
C18,-0.302,-1.101,1.400
H19,1.034,0.551,3.271
B20,-0.149,0.378,-3.592
H21,-0.153,-1.598,4.129
H22,-0.516,1.037,1.378
H23,-1.812,0.448,-2.650
H24,-1.048,-1.247,0.617

Bonds of each atom but hydrogen, with their lengths:
C1: H2 1.087, H8 1.089, C13 1.511, H19 1.089
O3: B20 1.353, H23 0.969
C4: C5 1.498, H9 1.087, H16 1.095, B20 1.588
C5: C4 1.498, O10 1.216, O11 1.334
O7: H14 0.958, B20 1.361
O10: C5 1.216
O11: C5 1.334, C13 1.454
C13: C1 1.511, O11 1.454, C18 1.517, H22 1.090
Si15: H12 1.478, H17 1.475, C18 1.877, H21 1.478
C18: H6 1.093, C13 1.517, Si15 1.877, H24 1.091
B20: O3 1.353, C4 1.588, O7 1.361

Double bond: C5=O10

SMILES: C[C@H](C[SiH3])OC(=O)CB(O)O

Atoms in the order of the SMILES: C1, C13, C18, Si15, O11, C5, O10, C4, B20, O3, O7